Vibrations, computed (gas phase, harmonic)

CCC/C=C/C(=O)CC, C8H14O:

Frequencies (harmonic, cm-1): 36, 59, 83, 108, 145, 169, 217, 248, 270, 324, 348, 416, 510, 564, 631, 762, 781, 798, 846, 896, 906, 993, 1010, 1016, 1074, 1095, 1098, 1105, 1154, 1228, 1238, 1287, 1290, 1311, 1328, 1373, 1380, 1394, 1421, 1422, 1470, 1486, 1497, 1500, 1507, 1508, 1513, 1693, 1735, 3027, 3032, 3036, 3038, 3055, 3073, 3073, 3081, 3112, 3121, 3132, 3139, 3142, 3168
Zero-point energy: 127.9 kcal/mol
Entropy at 298.15 K (vibrations below 60 cm^-1 counted as 60): 434.5 J/(mol K)
Rotational constants (GHz): 3.297, 0.639, 0.618

CCC/C=C\C(=O)CC(=O)OC, C9H14O3:

Frequencies (harmonic, cm-1): 21, 33, 46, 74, 83, 106, 154, 172, 198, 242, 269, 280, 298, 352, 410, 426, 453, 590, 624, 695, 748, 774, 808, 867, 878, 898, 925, 967, 979, 1016, 1059, 1076, 1101, 1108, 1150, 1177, 1186, 1222, 1246, 1283, 1298, 1305, 1350, 1364, 1379, 1423, 1453, 1455, 1482, 1489, 1496, 1497, 1506, 1508, 1513, 1676, 1751, 1809, 3028, 3040, 3043, 3067, 3067, 3075, 3116, 3124, 3125, 3126, 3144, 3150, 3167, 3181
Zero-point energy: 137.5 kcal/mol
Entropy at 298.15 K (vibrations below 60 cm^-1 counted as 60): 494.0 J/(mol K)
Rotational constants (GHz): 1.966, 0.394, 0.381

CCC/C=C\C(=O)CC(C)(C)C, C11H20O:

Frequencies (harmonic, cm-1): 23, 40, 44, 96, 117, 136, 181, 227, 236, 257, 257, 272, 283, 323, 332, 349, 387, 396, 403, 448, 516, 596, 741, 744, 765, 772, 878, 892, 913, 926, 944, 955, 956, 964, 1008, 1013, 1050, 1064, 1067, 1101, 1121, 1148, 1187, 1249, 1252, 1288, 1297, 1308, 1321, 1335, 1380, 1384, 1399, 1400, 1415, 1425, 1447, 1451, 1485, 1488, 1494, 1499, 1499, 1507, 1510, 1514, 1516, 1531, 1670, 1744, 3001, 3020, 3025, 3029, 3033, 3034, 3038, 3040, 3083, 3091, 3093, 3096, 3103, 3107, 3115, 3117, 3137, 3139, 3139, 3168
Zero-point energy: 180.9 kcal/mol
Entropy at 298.15 K (vibrations below 60 cm^-1 counted as 60): 501.1 J/(mol K)
Rotational constants (GHz): 1.925, 0.390, 0.358

CCC/C=C/C(=O)CC(C)=O, C9H14O2:

Frequencies (harmonic, cm-1): 25, 31, 56, 79, 117, 140, 151, 167, 190, 255, 308, 334, 400, 422, 488, 514, 543, 564, 688, 770, 803, 833, 861, 902, 908, 916, 996, 1012, 1031, 1053, 1081, 1104, 1134, 1167, 1227, 1238, 1273, 1284, 1301, 1324, 1343, 1374, 1381, 1401, 1422, 1472, 1480, 1485, 1487, 1496, 1508, 1511, 1687, 1720, 1772, 3026, 3035, 3038, 3043, 3073, 3083, 3084, 3111, 3114, 3121, 3153, 3158, 3167, 3172
Zero-point energy: 133.8 kcal/mol
Entropy at 298.15 K (vibrations below 60 cm^-1 counted as 60): 474.4 J/(mol K)
Rotational constants (GHz): 1.480, 0.671, 0.544